# Electron affinities of radicals, calculated (gas phase, 298.15 K, ±0.6 kcal/mol)

radical: anion; electron affinity (kcal/mol)
COC(=O)[C]1CCCC1OC: COC(=O)[C-]1CCCC1OC; 40.9
[CH2]C(=O)OC1CCCC1C(=O)OC: [CH2-]C(=O)OC1CCCC1C(=O)OC; 44.8
COC(=O)[C]1CCCC1OC(C)=O: COC(=O)[C-]1CCCC1OC(C)=O; 45.7